## Bond strengths (computed, isolated molecules, 298.15 K, some bonds left out, from a machine-learned potential, ±0.02 eV)

### CC(=O)NC1NC1Oc1ccccc1

bond  radicals formed                  bond dissociation enthalpy (eV)
C-O   CC(=O)NC1[CH]N1 + [O]c1ccccc1    3.254
C-C   [CH3] + O=[C]NC1NC1Oc1ccccc1     3.872
C-N   C[C]=O + [NH]C1NC1Oc1ccccc1      4.020
C-H   [CH2]C(=O)NC1NC1Oc1ccccc1 + [H]  4.279
N-H   CC(=O)NC1[N]C1Oc1ccccc1 + [H]    4.327
N-H   CC(=O)[N]C1NC1Oc1ccccc1 + [H]    4.461
C-N   CC([NH])=O + [CH]1NC1Oc1ccccc1   4.473
C-H   CC(=O)N[C]1NC1Oc1ccccc1 + [H]    4.473
C-H   CC(=O)NC1N[C]1Oc1ccccc1 + [H]    4.481
C-H   CC(=O)NC1NC1Oc1c[c]ccc1 + [H]    4.887
C-H   CC(=O)NC1NC1Oc1cc[c]cc1 + [H]    4.919
C-H   CC(=O)NC1NC1Oc1[c]cccc1 + [H]    4.923

### NC(=O)c1cccc(OCO)c1

bond  radicals formed                bond dissociation enthalpy (eV)
C-O   NC(=O)c1cccc([O])c1 + [CH2]O   3.055
C-H   NC(=O)c1cccc(O[CH]O)c1 + [H]   4.202
C-N   [NH2] + O=[C]c1cccc(OCO)c1     4.254
C-O   [CH2]Oc1cccc(C(N)=O)c1 + [OH]  4.258
C-O   NC(=O)c1c[c]ccc1 + [O]CO       4.352
C-C   N[C]=O + OCOc1c[c]ccc1         4.360
O-H   NC(=O)c1cccc(OC[O])c1 + [H]    4.585
N-H   [NH]C(=O)c1cccc(OCO)c1 + [H]   4.800
C-H   NC(=O)c1[c]c(OCO)ccc1 + [H]    4.829
C-H   NC(=O)c1[c]ccc(OCO)c1 + [H]    4.858
C-H   NC(=O)c1c[c]cc(OCO)c1 + [H]    4.893
C-H   NC(=O)c1cc[c]c(OCO)c1 + [H]    4.935

### CCC(N)C(=O)NCC(N)=O

bond  radicals formed                 bond dissociation enthalpy (eV)
C-C   [CH2]C + N[CH]C(=O)NCC(N)=O     3.345
C-C   [CH2]NC(=O)C(N)CC + N[C]=O      3.582
C-N   CC[CH]C(=O)NCC(N)=O + [NH2]     3.600
C-C   CC[CH]N + NC(=O)CN[C]=O         3.691
C-H   CC[C](N)C(=O)NCC(N)=O + [H]     3.702
C-H   CCC(N)C(=O)N[CH]C(N)=O + [H]    3.735
C-C   [CH3] + [CH2]C(N)C(=O)NCC(N)=O  3.918
C-N   CCC(N)C([NH])=O + [CH2]C(N)=O   4.195
C-N   CCC(N)[C]=O + [NH]CC(N)=O       4.258
C-H   C[CH]C(N)C(=O)NCC(N)=O + [H]    4.319
N-H   CCC([NH])C(=O)NCC(N)=O + [H]    4.353
C-H   [CH2]CC(N)C(=O)NCC(N)=O + [H]   4.379
C-N   CCC(N)C(=O)NC[C]=O + [NH2]      4.414
N-H   CCC(N)C(=O)[N]CC(N)=O + [H]     4.809
N-H   CCC(N)C(=O)NCC([NH])=O + [H]    4.991

### C=Cc1nc(NC(=O)C2CCOCC2)c2nn[nH]c2c1CBr

bond  radicals formed                                    bond dissociation enthalpy (eV)
C-Br  [CH2]c1c(C=C)nc(NC(=O)C2CCOCC2)c2nn[nH]c12 + [Br]  2.429
C-H   C=Cc1nc(NC(=O)C2CCOCC2)c2nn[nH]c2c1[CH]Br + [H]    3.728
C-C   C=Cc1nc(N[C]=O)c2nn[nH]c2c1CBr + [CH]1CCOCC1       3.806
C-N   C=Cc1nc([NH])c2nn[nH]c2c1CBr + O=[C]C1CCOCC1       3.855
C-H   C=Cc1nc(NC(=O)[C]2CCOCC2)c2nn[nH]c2c1CBr + [H]     4.009
C-H   C=Cc1nc(NC(=O)C2C[CH]OCC2)c2nn[nH]c2c1CBr + [H]    4.136
N-H   C=Cc1nc(NC(=O)C2CCOCC2)c2c(c1CBr)[N]N=N2 + [H]     4.246
C-H   C=Cc1nc(NC(=O)C2[CH]COCC2)c2nn[nH]c2c1CBr + [H]    4.391
N-H   C=Cc1nc([N]C(=O)C2CCOCC2)c2nn[nH]c2c1CBr + [H]     4.424
C-H   C=[C]c1nc(NC(=O)C2CCOCC2)c2nn[nH]c2c1CBr + [H]     4.473
C-C   C=Cc1[c]c2[nH]nnc2c(NC(=O)C2CCOCC2)n1 + [CH2]Br    4.527
C-N   C=Cc1n[c]c2nn[nH]c2c1CBr + [NH]C(=O)C1CCOCC1       4.809
C-C   [CH]=C + O=C(Nc1n[c]c(CBr)c2[nH]nnc12)C1CCOCC1     4.881
C-H   [CH]=Cc1nc(NC(=O)C2CCOCC2)c2nn[nH]c2c1CBr + [H]    4.887

### CC(OO)c1ccco1

bond  radicals formed          bond dissociation enthalpy (eV)
O-O   CC([O])c1ccco1 + [OH]    2.005
C-O   C[CH]c1ccco1 + [O]O      2.424
O-H   CC(O[O])c1ccco1 + [H]    3.742
C-H   [CH2]C(OO)c1ccco1 + [H]  4.483
C-H   CC(OO)c1cc[c]o1 + [H]    5.191
C-H   CC(OO)c1c[c]co1 + [H]    5.203
C-H   CC(OO)c1[c]cco1 + [H]    5.212

### CCc1cccc2ccc(N)cc12

bond  radicals formed                 bond dissociation enthalpy (eV)
C-C   [CH3] + [CH2]c1cccc2ccc(N)cc12  3.295
C-H   C[CH]c1cccc2ccc(N)cc12 + [H]    3.752
N-H   CCc1cccc2ccc([NH])cc12 + [H]    3.865
C-H   [CH2]Cc1cccc2ccc(N)cc12 + [H]   4.391
C-C   [CH2]C + Nc1ccc2ccc[c]c2c1      4.421
C-N   CCc1cccc2cc[c]cc12 + [NH2]      4.520
C-H   CCc1[c]ccc2ccc(N)cc12 + [H]     4.861
C-H   CCc1cccc2ccc(N)[c]c12 + [H]     4.886
C-H   CCc1c[c]cc2ccc(N)cc12 + [H]     4.893
C-H   CCc1cccc2[c]cc(N)cc12 + [H]     4.895
C-H   CCc1cc[c]c2ccc(N)cc12 + [H]     4.901
C-H   CCc1cccc2c[c]c(N)cc12 + [H]     4.906

### CC#CC(=N)CC1CCC1

bond  radicals formed             bond dissociation enthalpy (eV)
C-C   [CH2]C(=N)C#CC + [CH]1CCC1  3.547
C-C   CC#C[C]=N + [CH2]C1CCC1     3.710
C-H   CC#CC(=N)[CH]C1CCC1 + [H]   3.850
C-H   [CH2]C#CC(=N)CC1CCC1 + [H]  3.874
N-H   CC#CC(=[N])CC1CCC1 + [H]    4.011
C-H   CC#CC(=N)C[C]1CCC1 + [H]    4.263
C-H   CC#CC(=N)CC1C[CH]C1 + [H]   4.335
C-H   CC#CC(=N)CC1[CH]CC1 + [H]   4.349
C-C   [C]#CC + N=[C]CC1CCC1       5.326
C-C   [CH3] + [C]#CC(=N)CC1CCC1   5.442

### O=C(Nc1ccccn1)NC(Cc1cnc[nH]1)Cc1nc(O)cs1

bond  radicals formed                                    bond dissociation enthalpy (eV)
C-C   O=C(N[CH]Cc1cnc[nH]1)Nc1ccccn1 + [CH2]c1nc(O)cs1   3.089
C-C   O=C(N[CH]Cc1nc(O)cs1)Nc1ccccn1 + [CH2]c1cnc[nH]1   3.318
C-H   O=C(Nc1ccccn1)NC([CH]c1nc(O)cs1)Cc1cnc[nH]1 + [H]  3.687
C-H   O=C(Nc1ccccn1)NC([CH]c1cnc[nH]1)Cc1nc(O)cs1 + [H]  3.689
O-H   [O]c1csc(CC(Cc2cnc[nH]2)NC(=O)Nc2ccccn2)n1 + [H]   3.691
C-N   O=[C]NC(Cc1cnc[nH]1)Cc1nc(O)cs1 + [NH]c1ccccn1     3.908
N-H   O=C(Nc1ccccn1)NC(CC1=CN=C[N]1)Cc1nc(O)cs1 + [H]    4.135
C-N   [NH]C(=O)Nc1ccccn1 + Oc1csc(C[CH]Cc2cnc[nH]2)n1    4.153
C-H   O=C(N[C](Cc1cnc[nH]1)Cc1nc(O)cs1)Nc1ccccn1 + [H]   4.178
C-N   O=[C]Nc1ccccn1 + [NH]C(Cc1cnc[nH]1)Cc1nc(O)cs1     4.291
N-H   O=C([N]C(Cc1cnc[nH]1)Cc1nc(O)cs1)Nc1ccccn1 + [H]   4.441
N-H   O=C([N]c1ccccn1)NC(Cc1cnc[nH]1)Cc1nc(O)cs1 + [H]   4.472
C-C   [CH2]C(Cc1cnc[nH]1)NC(=O)Nc1ccccn1 + Oc1cs[c]n1    4.662
C-H   O=C(Nc1ccc[c]n1)NC(Cc1cnc[nH]1)Cc1nc(O)cs1 + [H]   4.758
C-N   [NH]C(=O)NC(Cc1cnc[nH]1)Cc1nc(O)cs1 + [c]1ccccn1   4.767
C-H   O=C(Nc1c[c]ccn1)NC(Cc1cnc[nH]1)Cc1nc(O)cs1 + [H]   4.892
C-H   O=C(Nc1cc[c]cn1)NC(Cc1cnc[nH]1)Cc1nc(O)cs1 + [H]   4.982
C-H   O=C(Nc1[c]cccn1)NC(Cc1cnc[nH]1)Cc1nc(O)cs1 + [H]   4.996
C-C   [CH2]C(Cc1nc(O)cs1)NC(=O)Nc1ccccn1 + [c]1cnc[nH]1  5.016
C-H   O=C(Nc1ccccn1)NC(Cc1cn[c][nH]1)Cc1nc(O)cs1 + [H]   5.054
C-H   O=C(Nc1ccccn1)NC(Cc1[c]nc[nH]1)Cc1nc(O)cs1 + [H]   5.068
C-O   O=C(Nc1ccccn1)NC(Cc1cnc[nH]1)Cc1n[c]cs1 + [OH]     5.071
C-H   O=C(Nc1ccccn1)NC(Cc1cnc[nH]1)Cc1nc(O)[c]s1 + [H]   5.229